Conformers (computed, isolated molecules, atoms numbered as in the SMILES, hydrogens last, from a machine-learned potential, ±0.004 eV)

**C1CC[C@H]2N[C@@H]3CCC[C@H]3C[C@H]2NC1**

conformer: shape, energy above the lowest (eV)
1: C3 on C4 axial; C7 on C6 equatorial; C9 on C10 equatorial; N13 on C12 equatorial, 0.000
2: C3 on C4 axial; C7 on C6 equatorial; C9 on C10 equatorial; N13 on C12 equatorial, 0.112
3: C3 on C4 axial; C7 on C6 equatorial; C9 on C10 equatorial; N13 on C12 equatorial, 0.133
4: differs in other angles, 0.334

**O=C(Oc1nc[nH]n1)[C@]12CCCC[C@H]1OCO2**

1: O1-C2-O3-C4 3°; C2-O3-C4-N5 83°; O1-C2-C9-C10 -116°; C2 on C9 equatorial; O17 on C9 axial; O15 on C14 equatorial, 0.000
2: O1-C2-O3-C4 -4°; C2-O3-C4-N5 -83°; O1-C2-C9-C10 65°; C2 on C9 equatorial; O17 on C9 axial; O15 on C14 equatorial, 0.004
3: O1-C2-O3-C4 2°; C2-O3-C4-N5 88°; O1-C2-C9-C10 64°; C2 on C9 equatorial; O17 on C9 axial; O15 on C14 equatorial, 0.009
4: O1-C2-O3-C4 4°; C2-O3-C4-N5 84°; O1-C2-C9-C10 -121°, 0.058

**O=C(Oc1nc[nH]n1)[C@]12CCCC[C@@H]1OCO2**

1: O1-C2-O3-C4 2°; C2-O3-C4-N5 91°; O1-C2-C9-C10 54°; C2 on C9 axial; O17 on C9 equatorial; O15 on C14 equatorial, 0.000
2: O1-C2-O3-C4 7°; C2-O3-C4-N5 77°; O1-C2-C9-C10 -7°; C2 on C9 axial; O17 on C9 equatorial; O15 on C14 equatorial, 0.005
3: O1-C2-O3-C4 8°; C2-O3-C4-N5 77°; O1-C2-C9-C10 0°; C2 on C9 axial; O17 on C9 equatorial; O15 on C14 equatorial, 0.006
4: O1-C2-O3-C4 -4°; C2-O3-C4-N5 -85°; O1-C2-C9-C10 -141°; C2 on C9 axial; O17 on C9 equatorial; O15 on C14 equatorial, 0.043

**C[Si](C)(C)C[C@H](Cl)CC=O**

1: C1-Si2-C5-C6 -35°; Si2-C5-C6-Cl7 -62°; C5-C6-C8-C9 -71°; C6-C8-C9-O10 -6°, 0.000
2: C1-Si2-C5-C6 -155°; Si2-C5-C6-Cl7 -59°; C5-C6-C8-C9 -167°; C6-C8-C9-O10 17°, 0.040
3: C1-Si2-C5-C6 158°; Si2-C5-C6-Cl7 -173°; C5-C6-C8-C9 54°; C6-C8-C9-O10 -134°, 0.052
4: C1-Si2-C5-C6 -82°; Si2-C5-C6-Cl7 -173°; C5-C6-C8-C9 179°; C6-C8-C9-O10 -147°, 0.063
5: C1-Si2-C5-C6 -59°; Si2-C5-C6-Cl7 -159°; C5-C6-C8-C9 -163°; C6-C8-C9-O10 20°, 0.065

**CO/C(O)=C\C(=O)CNC(C)=O**

1: C1-O2-C3-O4 0°; O2-C3-O4-H16 180°; C3-C5-C6-O7 -180°; C5-C6-C8-N9 180°; C6-C8-N9-C10 180°, 0.000
2: C1-O2-C3-O4 -3°; O2-C3-O4-H16 179°; C3-C5-C6-O7 179°; C5-C6-C8-N9 -179°; C6-C8-N9-C10 173°, 0.001
3: C1-O2-C3-O4 -150°; O2-C3-O4-H16 10°; C3-C5-C6-O7 9°; C5-C6-C8-N9 -176°; C6-C8-N9-C10 -173°, 0.032
4: C1-O2-C3-O4 -61°; O2-C3-O4-H16 -23°; C3-C5-C6-O7 178°; C5-C6-C8-N9 -176°; C6-C8-N9-C10 166°, 0.150
5: C1-O2-C3-O4 0°; O2-C3-O4-H16 -180°; C3-C5-C6-O7 -180°; C5-C6-C8-N9 180°; C6-C8-N9-C10 -179°, 0.182

**SCCc1ccncc1**

1: H10-S1-C2-C3 -64°; S1-C2-C3-C4 66°; C2-C3-C4-C5 -104°, 0.000
2: H10-S1-C2-C3 -64°; S1-C2-C3-C4 -179°; C2-C3-C4-C5 -89°, 0.025
3: H10-S1-C2-C3 68°; S1-C2-C3-C4 66°; C2-C3-C4-C5 79°, 0.049
4: H10-S1-C2-C3 -180°; S1-C2-C3-C4 179°; C2-C3-C4-C5 89°, 0.051
5: H10-S1-C2-C3 -167°; S1-C2-C3-C4 -62°; C2-C3-C4-C5 -76°, 0.070